## Computed effects of one substituent (isolated molecules, 298.15 K, ±0.6 kcal/mol)

### Bond dissociation enthalpy

| substituent | molecule | product | bond dissociation enthalpy (kcal/mol) |
| --- | --- | --- | --- |
| isopropyl | CCCOc1cccc(C(C)C)c1 | CC[CH]Oc1cccc(C(C)C)c1 + [H] | 96.3 |
| H | CCCOc1ccccc1 | CC[CH]Oc1ccccc1 + [H] | 96.5 |
| hydroxy | CCCOc1cccc(O)c1 | CC[CH]Oc1cccc(O)c1 + [H] | 96.6 |
| methylthio | CCCOc1cccc(SC)c1 | CC[CH]Oc1cccc(SC)c1 + [H] | 96.6 |
| ethynyl | C#Cc1cccc(OCCC)c1 | C#Cc1cccc(O[CH]CC)c1 + [H] | 96.8 |
| acetamido | CCCOc1cccc(NC(C)=O)c1 | CC[CH]Oc1cccc(NC(C)=O)c1 + [H] | 96.8 |
| methylsulfonyl | CCCOc1cccc(S(C)(=O)=O)c1 | CC[CH]Oc1cccc(S(C)(=O)=O)c1 + [H] | 97.0 |
| formyl | CCCOc1cccc(C=O)c1 | CC[CH]Oc1cccc(C=O)c1 + [H] | 97.1 |

| substituent | molecule | product | bond dissociation enthalpy (kcal/mol) |
| --- | --- | --- | --- |
| isopropyl | CC(C)CCC(C)C(=O)O | CC(C)CC[CH]C(=O)O + [CH3] | 82.4 |
| cyclopropyl | CC(CCC1CC1)C(=O)O | [CH3] + O=C(O)[CH]CCC1CC1 | 82.7 |
| methoxy | COCCC(C)C(=O)O | COCC[CH]C(=O)O + [CH3] | 83.3 |
| phenyl | CC(CCc1ccccc1)C(=O)O | [CH3] + O=C(O)[CH]CCc1ccccc1 | 83.4 |
| amino | CC(CCN)C(=O)O | [CH3] + NCC[CH]C(=O)O | 83.6 |
| mercapto | CC(CCS)C(=O)O | [CH3] + O=C(O)[CH]CCS | 83.7 |
| carbamoyl | CC(CCC(N)=O)C(=O)O | [CH3] + NC(=O)CC[CH]C(=O)O | 84.0 |
| nitro | CC(CC[N+](=O)[O-])C(=O)O | [CH3] + O=C(O)[CH]CC[N+](=O)[O-] | 84.2 |

### Reduction of the azide with hydrogen with [H][H]

| substituent | molecule | product | reaction enthalpy (kcal/mol) |
| --- | --- | --- | --- |
| fluoro | CC(F)N=[N+]=[N-] | CC(N)F + N#N | -81.6 |
| chloromethyl | CC(CCl)N=[N+]=[N-] | CC(N)CCl + N#N | -77.8 |
| 4-cyanophenyl | CC(N=[N+]=[N-])c1ccc(C#N)cc1 | CC(N)c1ccc(C#N)cc1 + N#N | -77.3 |
| 2-furyl | CC(N=[N+]=[N-])c1ccco1 | CC(N)c1ccco1 + N#N | -77.2 |
| propargyl | C#CCC(C)N=[N+]=[N-] | C#CCC(C)N + N#N | -76.9 |
| methoxy | COC(C)N=[N+]=[N-] | COC(C)N + N#N | -76.8 |
| 4-chlorophenyl | CC(N=[N+]=[N-])c1ccc(Cl)cc1 | CC(N)c1ccc(Cl)cc1 + N#N | -76.6 |
| vinyl | C=CC(C)N=[N+]=[N-] | C=CC(C)N + N#N | -75.8 |